Relaxed molecules: computed positions (Å); atoms in no particular order

atom	x (Å)	y (Å)	z (Å)
O1	0.992	0.606	3.981
C2	0.395	-0.742	1.612
H3	0.958	-1.506	2.151
H4	2.412	1.945	-0.474
H5	-0.518	-0.579	2.187
H6	-1.691	-2.491	0.803
C7	1.200	0.552	1.577
C8	-0.707	-0.246	-0.600
H9	-2.319	-0.039	0.812
H10	0.674	-3.819	-0.625
C11	1.401	1.119	2.969
C12	-0.287	-3.728	-0.136
C13	-2.104	1.648	-2.112
H14	-0.877	-4.625	-0.027
H15	3.995	0.989	-0.472
C16	-1.916	0.283	-0.139
N17	-3.391	3.410	-3.510
C18	-0.900	1.127	-2.586
C19	-0.214	0.188	-1.829
H20	-3.546	1.629	-0.521
C21	3.010	1.145	-0.056
H22	-0.512	1.459	-3.538
H23	3.164	-0.420	1.327
C24	0.055	-1.270	0.212
C25	2.546	0.380	0.931
H26	1.970	2.065	3.002
C27	-0.722	-2.554	0.316
C28	-2.613	1.222	-0.883
H29	0.987	-1.482	-0.315
C30	-2.817	2.622	-2.885
H31	0.722	-0.213	-2.195
H32	0.657	1.324	1.020

Bonds of each atom but hydrogen, with their lengths:
O1: C11 1.206
C2: H3 1.091, H5 1.091, C7 1.524, C24 1.534
C7: C2 1.524, C11 1.516, C25 1.503, H32 1.096
C8: C16 1.398, C19 1.394, C24 1.513
C11: O1 1.206, C7 1.516, H26 1.104
C12: H10 1.082, H14 1.079, C27 1.331
C13: C18 1.395, C28 1.397, C30 1.433
C16: C8 1.398, H9 1.082, C28 1.386
N17: C30 1.158
C18: C13 1.395, C19 1.388, H22 1.080
C19: C8 1.394, C18 1.388, H31 1.082
C21: H4 1.083, H15 1.081, C25 1.332
C24: C2 1.534, C8 1.513, C27 1.504, H29 1.091
C25: C7 1.503, C21 1.332, H23 1.086
C27: H6 1.086, C12 1.331, C24 1.504
C28: C13 1.397, C16 1.386, H20 1.080
C30: C13 1.433, N17 1.158

Double bonds: O1=C11, C12=C27, C21=C25
Triple bond: N17#C30
Aromatic bonds: C8:C16, C8:C19, C13:C18, C13:C28, C16:C28, C18:C19

SMILES: C=C[C@H](C=O)C[C@@H](C=C)c1ccc(C#N)cc1

Atoms in the order of the SMILES: C21, C25, C7, C11, O1, C2, C24, C27, C12, C8, C16, C28, C13, C30, N17, C18, C19


atom	x (Å)	y (Å)	z (Å)
Br1	1.938	-1.688	0.916
C2	1.137	-0.002	1.153
C3	-1.492	0.204	-1.388
O4	-2.369	0.642	-2.007
C5	-0.494	-0.300	-0.685
H6	-0.159	-1.291	-0.958
H7	1.571	0.578	1.949
H8	-0.257	1.423	0.622
C9	0.126	0.434	0.397

Bonds of each atom but hydrogen, with their lengths:
Br1: C2 1.882
C2: Br1 1.882, H7 1.076, C9 1.336
C3: O4 1.159, C5 1.321
O4: C3 1.159
C5: C3 1.321, H6 1.081, C9 1.447
C9: C2 1.336, C5 1.447, H8 1.084

Double bonds: C2=C9, C3=O4, C3=C5

SMILES: O=C=C/C=C\Br

Atoms in the order of the SMILES: O4, C3, C5, C9, C2, Br1


atom	x (Å)	y (Å)	z (Å)
C1	0.258	-0.529	1.585
H2	1.255	0.590	0.124
C3	0.358	0.027	0.372
C4	-0.131	-0.768	-1.928
C5	2.110	-0.353	3.448
H6	0.202	-1.777	-1.691
H7	0.721	-0.215	-2.327
H8	-1.624	1.832	-0.189
H9	-1.963	1.269	-1.831
C10	-0.689	-0.065	-0.692
H11	-0.382	1.945	-1.436
C12	-1.199	1.329	-1.056
C13	1.269	-0.426	2.584
H14	2.854	-0.284	4.202
H15	-1.523	-0.653	-0.300
H16	-0.630	-1.094	1.845
H17	-0.887	-0.827	-2.711

Bonds of each atom but hydrogen, with their lengths:
C1: C3 1.338, C13 1.425, H16 1.084
C3: C1 1.338, H2 1.088, C10 1.496
C4: H6 1.089, H7 1.091, C10 1.528, H17 1.090
C5: C13 1.208, H14 1.062
C10: C3 1.496, C4 1.528, C12 1.528, H15 1.093
C12: H8 1.089, H9 1.090, C10 1.528, H11 1.091
C13: C1 1.425, C5 1.208

Double bond: C1=C3
Triple bond: C5#C13

SMILES: C#C/C=C/C(C)C

Atoms in the order of the SMILES: C5, C13, C1, C3, C10, C4, C12